**Calculated conformers of O=S(=O)([C@@H]1CC[C@H]2CC[C@@H]2C1)[C@@H]1CCCCN1 (isolated molecules, atoms numbered as in the SMILES, hydrogens last, ±0.1 kcal/mol)**

| conformer | shape | relative energy (kcal/mol) |
| --- | --- | --- |
| 1 | O1-S2-C4-C5 162°; O1-S2-C12-C13 69°; S2 on C4 equatorial; C8 on C7 equatorial; C9 on C10 equatorial; S2 on C12 equatorial | 0.00 |
| 2 | O1-S2-C4-C5 46°; O1-S2-C12-C13 80°; S2 on C4 equatorial; C8 on C7 equatorial; C9 on C10 equatorial; S2 on C12 equatorial | 0.59 |
| 3 | O1-S2-C4-C5 57°; O1-S2-C12-C13 -163°; S2 on C4 equatorial; C8 on C7 equatorial; C9 on C10 equatorial; S2 on C12 equatorial | 2.82 |
| 4 | O1-S2-C4-C5 -176°; O1-S2-C12-C13 53° | 4.18 |
| 5 | O1-S2-C4-C5 51°; O1-S2-C12-C13 -21°; S2 on C4 equatorial; C8 on C7 equatorial; C9 on C10 equatorial; S2 on C12 equatorial | 4.57 |